**Enthalpies of isomers (computed, isolated molecules, 298.15 K, ±1.4 kJ/mol)**

**C7H14N2SSi**

isomer: relative enthalpy (kJ/mol)
CCC[Si](C)(C)c1ncsn1: 0
C[Si](C)(CCN)c1ccns1: 11

**C12H19BrN4O**

C[C@@H](c1ncc[nH]1)[C@@H](CBr)C(=O)N[C@@H]1CCCN1: 5
C[C@@H](c1ncc[nH]1)[C@H](CBr)C(=O)N[C@H]1CCCN1: 5
C[C@@H](c1ncc[nH]1)[C@@H](CBr)C(=O)N[C@H]1CCCN1: 3
C[C@@H](c1ncc[nH]1)[C@H](CBr)C(=O)N[C@@H]1CCCN1: 0

**C14H22BrN3O4S**

CN[C@@H]1OC[C@@H](N(C)CS(N)(=O)=O)[C@@H]1COc1ccccc1Br: 0
CN[C@@H]1OC[C@@H](N(C)CS(N)(=O)=O)[C@H]1COc1ccccc1Br: 11
CN[C@@H]1OC[C@H](N(C)CS(N)(=O)=O)[C@@H]1COc1ccccc1Br: 11
CN[C@@H]1OC[C@H](N(C)CS(N)(=O)=O)[C@H]1COc1ccccc1Br: 0